Conformers of CNC(=S)NC(=O)OC, calculated (gas phase, atoms numbered as in the SMILES, hydrogens last, ±0.004 eV):

conformer	shape	energy above the lowest (eV)
1	C1-N2-C3-S4 0°; N2-C3-N5-C6 -1°; C3-N5-C6-O7 1°; N5-C6-O8-C9 -180°; hydrogen bond N2-H···O7 1.89 Å	0.000
2	C1-N2-C3-S4 0°; N2-C3-N5-C6 2°; C3-N5-C6-O7 179°; N5-C6-O8-C9 180°	0.212
3	C1-N2-C3-S4 1°; N2-C3-N5-C6 1°; C3-N5-C6-O7 -1°; N5-C6-O8-C9 0°; hydrogen bond N2-H···O7 1.85 Å	0.299